Calculated conformers (gas phase, atoms numbered as in the SMILES, hydrogens last, ±0.4 kJ/mol)

**C#C[C@H]1C[N@]1CC=C**

conformer: shape | ΔE (kJ/mol)
1: C4-N5-C6-C7 -154°; N5-C6-C7-C8 0° | 0.00
2: C4-N5-C6-C7 -154°; N5-C6-C7-C8 123° | 1.46
3: C4-N5-C6-C7 87°; N5-C6-C7-C8 -123° | 1.57
4: C4-N5-C6-C7 88°; N5-C6-C7-C8 3° | 2.03
5: C4-N5-C6-C7 -154°; N5-C6-C7-C8 -126° | 5.27

**C#C[C@H]1C[N@]1Cc1ccccc1**

1: C4-N5-C6-C7 -151°; N5-C6-C7-C8 141° | 0.00
2: C4-N5-C6-C7 88°; N5-C6-C7-C8 -133° | 0.41

**C#C[C@H]1C[N@@]1S**

1: C4-N5-S6-H11 41° | 0.00
2: C4-N5-S6-H11 -133° | 4.15

**C#C[C@H]1CN1c1ccc(C(F)(F)F)cc1**

1: C4-N5-C6-C7 -46°; C8-C9-C10-F11 -85° | 0.00
2: C4-N5-C6-C7 137°; C8-C9-C10-F11 -116° | 0.15
3: C4-N5-C6-C7 53°; C8-C9-C10-F11 -153° | 0.63
4: C4-N5-C6-C7 -30°; C8-C9-C10-F11 -33° | 15.89

**C#C[C@H]1CN1c1ccc(Cl)cc1**

1: C4-N5-C6-C7 139° | 0.00
2: C4-N5-C6-C7 54° | 0.22
3: C4-N5-C6-C7 -28° | 13.56

**C#C[C@H]1CN1c1ccc(N)cc1**

1: C4-N5-C6-C7 140°; C8-C9-N10-H19 -28° | 0.00
2: C4-N5-C6-C7 -31°; C8-C9-N10-H19 -28° | 9.41